**Reaction enthalpies from bond strengths, computed (gas phase, 298.15 K, bond dissociation enthalpies in kcal/mol, machine-learned potential, ±0.7 kcal/mol)**

CC(=O)Nc1cccc(C(=O)OC[N+](=O)[O-])c1 + hydrogen peroxide, OO -> O=C(O)OC[N+](=O)[O-] + CC(=O)Nc1cccc(O)c1
Broken: C-C in CC(=O)Nc1cccc(C(=O)OC[N+](=O)[O-])c1 111.4, O-O in hydrogen peroxide, OO 50.1
Formed: C-O in O=C(O)OC[N+](=O)[O-] 114.5, C-O in CC(=O)Nc1cccc(O)c1 112.3
ΔH = 161.5 - 226.8 = -65.3 kcal/mol